Relaxed molecules: calculated positions (Å); atoms in the order of the SMILES, hydrogens last

## COCC(=O)SCCC#N

Positions:
C1 -0.709 -1.799 2.040
O2 -0.197 -0.570 2.531
C3 1.059 -0.263 2.002
C4 0.991 0.415 0.642
O5 1.955 0.531 -0.076
S6 -0.615 1.056 0.253
C7 -0.204 1.751 -1.360
C8 -0.061 0.697 -2.457
C9 -1.295 -0.062 -2.658
N10 -2.280 -0.648 -2.808
H11 -0.805 -1.786 0.952
H12 -1.691 -1.930 2.481
H13 -0.060 -2.627 2.337
H14 1.545 0.440 2.679
H15 1.700 -1.144 1.901
H16 0.731 2.299 -1.265
H17 -1.007 2.447 -1.592
H18 0.743 0.010 -2.205
H19 0.202 1.183 -3.398

Double bond: C4=O5
Triple bond: C9#N10

## C=C[C@H]1CCCC1=O

Positions:
C1 0.669 -0.544 2.572
C2 1.098 -0.818 1.342
C3 0.281 -0.671 0.100
C4 -1.057 0.057 0.191
C5 -1.331 0.499 -1.252
C6 0.038 0.959 -1.751
C7 1.028 0.072 -1.013
O8 2.202 -0.039 -1.258
H9 -0.336 -0.193 2.763
H10 1.318 -0.670 3.426
H11 2.112 -1.168 1.188
H12 0.107 -1.671 -0.323
H13 -1.851 -0.560 0.606
H14 -0.948 0.938 0.829
H15 -2.091 1.273 -1.318
H16 -1.673 -0.355 -1.839
H17 0.241 1.987 -1.437
H18 0.193 0.905 -2.825

Double bonds: C1=C2, C7=O8

## C#C[C@H]1NC(=O)[C@@H]1C(=O)O

Positions:
C1 1.701 2.374 -1.316
C2 1.343 1.384 -0.729
C3 0.912 0.186 -0.022
N4 0.791 0.327 1.433
C5 -0.544 0.068 1.498
O6 -1.334 -0.005 2.393
C7 -0.610 -0.106 -0.049
C8 -0.991 -1.491 -0.473
O9 -0.231 -2.421 -0.553
O10 -2.306 -1.580 -0.722
H11 2.016 3.246 -1.831
H12 1.497 -0.683 -0.317
H13 1.465 0.555 2.145
H14 -1.220 0.652 -0.532
H15 -2.488 -2.507 -0.924

Double bonds: C5=O6, C8=O9
Triple bond: C1#C2

## Cc1ccc(CC(C=O)C=O)cc1

Positions:
C1 -0.079 -3.478 2.153
C2 0.116 -2.285 1.260
C3 -0.691 -2.100 0.135
C4 -0.515 -1.006 -0.697
C5 0.475 -0.055 -0.435
C6 0.643 1.140 -1.336
C7 -0.530 2.107 -1.226
C8 -0.448 3.249 -2.226
O9 0.411 3.335 -3.065
C10 -0.678 2.716 0.156
O11 -1.634 3.374 0.480
C12 1.279 -0.240 0.684
C13 1.103 -1.341 1.520
H14 0.011 -4.405 1.587
H15 -1.070 -3.468 2.608
H16 0.659 -3.495 2.952
H17 -1.460 -2.827 -0.092
H18 -1.148 -0.893 -1.570
H19 1.564 1.669 -1.088
H20 0.740 0.829 -2.376
H21 -1.481 1.604 -1.430
H22 -1.240 4.007 -2.127
H23 0.164 2.550 0.849
H24 2.062 0.476 0.903
H25 1.746 -1.464 2.382

Double bonds: C8=O9, C10=O11
Aromatic bonds: C2:C3, C2:C13, C3:C4, C4:C5, C5:C12, C12:C13

## C#CC/C=C/[C@H](O)[SiH3]

Positions:
C1 0.149 -3.154 -1.451
C2 0.855 -2.502 -0.725
C3 1.699 -1.702 0.158
C4 1.067 -0.418 0.626
C5 -0.148 0.017 0.294
C6 -0.709 1.326 0.748
O7 -1.998 1.169 1.357
Si8 -0.967 2.500 -0.714
H9 -0.467 -3.735 -2.092
H10 1.976 -2.303 1.027
H11 2.635 -1.472 -0.356
H12 1.687 0.187 1.280
H13 -0.779 -0.583 -0.354
H14 -0.008 1.791 1.452
H15 -1.922 0.488 2.029
H16 -1.810 1.836 -1.725
H17 -1.613 3.744 -0.256
H18 0.353 2.812 -1.297

Double bond: C4=C5
Triple bond: C1#C2

## CS(=O)(=O)[C@@H]1C=C[C@@H](c2ccc(Cl)cc2)C=C1

Positions:
C1 -1.693 -2.841 -2.178
S2 0.051 -2.970 -2.426
O3 0.335 -2.654 -3.797
O4 0.492 -4.218 -1.872
C5 0.750 -1.653 -1.411
C6 0.462 -1.897 0.034
C7 -0.188 -1.017 0.797
C8 -0.672 0.323 0.318
C9 -0.094 1.434 1.177
C10 1.287 1.627 1.230
C11 1.837 2.634 2.008
C12 0.993 3.460 2.742
Cl13 1.672 4.720 3.716
C14 -0.383 3.290 2.707
C15 -0.918 2.273 1.921
C16 -0.349 0.555 -1.130
C17 0.300 -0.316 -1.905
H18 -2.126 -3.634 -2.783
H19 -2.031 -1.868 -2.523
H20 -1.916 -2.996 -1.127
H21 1.815 -1.804 -1.623
H22 0.800 -2.839 0.444
H23 -0.361 -1.245 1.842
H24 -1.760 0.362 0.442
H25 1.936 0.979 0.655
H26 2.905 2.785 2.049
H27 -1.021 3.941 3.285
H28 -1.991 2.137 1.890
H29 -0.645 1.513 -1.541
H30 0.515 -0.082 -2.938

Double bonds: S2=O3, S2=O4, C6=C7, C16=C17
Aromatic bonds: C9:C10, C9:C15, C10:C11, C11:C12, C12:C14, C14:C15

## CN(C)Cc1cccc(N[N+](=O)[O-])c1

Positions:
C1 2.083 -0.058 -1.461
N2 2.139 0.456 -0.103
C3 3.512 0.757 0.259
C4 1.572 -0.501 0.833
C5 0.085 -0.670 0.652
C6 -0.506 -1.927 0.650
C7 -1.886 -2.059 0.510
C8 -2.693 -0.941 0.371
C9 -2.095 0.317 0.348
N10 -2.883 1.498 0.265
N11 -3.655 1.731 -0.874
O12 -3.895 2.904 -1.099
O13 -4.057 0.771 -1.497
C14 -0.721 0.456 0.486
H15 2.478 0.689 -2.147
H16 1.052 -0.270 -1.738
H17 2.671 -0.982 -1.576
H18 3.918 1.491 -0.435
H19 4.156 -0.136 0.231
H20 3.547 1.175 1.263
H21 2.060 -1.487 0.751
H22 1.768 -0.131 1.842
H23 0.114 -2.808 0.758
H24 -2.335 -3.042 0.513
H25 -3.762 -1.033 0.271
H26 -2.409 2.363 0.479
H27 -0.258 1.434 0.447

Double bond: N11=O12
Aromatic bonds: C5:C6, C5:C14, C6:C7, C7:C8, C8:C9, C9:C14

## C=C[C@H](OC/C=C/COC)C(N)=O

Positions:
C1 -3.020 -1.968 0.044
C2 -2.400 -1.378 1.063
C3 -0.912 -1.214 1.160
O4 -0.280 -1.862 0.080
C5 1.007 -1.316 -0.220
C6 0.913 0.043 -0.831
C7 1.514 1.112 -0.312
C8 1.472 2.482 -0.902
O9 0.677 2.494 -2.058
C10 0.650 3.771 -2.653
C11 -0.459 -1.763 2.518
N12 0.161 -2.963 2.462
O13 -0.674 -1.147 3.544
H14 -2.463 -2.363 -0.791
H15 -4.096 -2.059 0.035
H16 -2.951 -0.983 1.906
H17 -0.670 -0.147 1.169
H18 1.628 -1.291 0.681
H19 1.449 -2.023 -0.921
H20 0.327 0.141 -1.736
H21 2.092 1.016 0.602
H22 1.078 3.190 -0.160
H23 2.494 2.810 -1.139
H24 0.005 3.707 -3.524
H25 1.652 4.079 -2.967
H26 0.252 4.522 -1.963
H27 0.194 -3.453 1.587
H28 0.361 -3.438 3.322

Double bonds: C1=C2, C6=C7, C11=O13